# Electron affinities of radicals (calculated, isolated molecules, 298.15 K, ±2 kJ/mol)

radical: anion | electron affinity (kJ/mol)
CSc1ccc2c(c1)[N]C=C2Br: CSc1ccc2c(Br)c[n-]c2c1 | 266.8
[CH2]C(=O)c1c[nH]c2cc(SC)ccc12: [CH2-]C(=O)c1c[nH]c2cc(SC)ccc12 | 191.4
CSc1ccc2c(c1)[N]C=C2C(C)=O: CSc1ccc2c(C(C)=O)c[n-]c2c1 | 299.4